**Tautomers, computed (isolated molecules, 298.15 K, ±1.7 kJ/mol)**

tautomer A: tautomer B; ΔH (A to B) (kJ/mol); ΔG (A to B) (kJ/mol)
OC(O)=COCC(F)(F)F: O=C(O)COCC(F)(F)F; -101; -99
OC(O)=COCC1CC1: O=C(O)COCC1CC1; -99; -98
OCCOC=C(O)O: O=C(O)COCCO; -95; -99